# Calculated reaction enthalpies from bond strengths (isolated molecules, 298.15 K, bond dissociation enthalpies in kJ/mol, from a machine-learned potential, ±2 kJ/mol)

N#Cc1nnc(F)s1 + ammonia (N) → NF + N#Cc1nncs1; broken F-C in N#Cc1nnc(F)s1 513.4, N-H in ammonia (N) 448.6; formed F-N in NF 291.8, C-H in N#Cc1nncs1 479.8; ΔH 962.0 - 771.6 = 190.4 kJ/mol

N#Cc1nnco1 + ammonia (N) → Nc1nnco1 + hydrogen cyanide (C#N); broken C-C in N#Cc1nnco1 557.0, N-H in ammonia (N) 448.6; formed C-N in Nc1nnco1 489.8, C-H in hydrogen cyanide (C#N) 528.3; ΔH 1005.6 - 1018.1 = -12.5 kJ/mol